Computed acidities (isolated molecules, 298.15 K, from a machine-learned potential, ±0.5 kcal/mol)

CS(=O)(=O)N1CCN(O)CC1:

ion formed,atom,deprotonation enthalpy (kcal/mol)
CS(=O)(=O)N1CCN([O-])CC1,O,363.2
[CH2-]S(=O)(=O)N1CCN(O)CC1,C,364.0

CS(=O)(=O)N1CCN(S(C)(=O)=O)CC1:

ion formed,atom,deprotonation enthalpy (kcal/mol)
[CH2-]S(=O)(=O)N1CCN(S(C)(=O)=O)CC1,C,358.1

CS(=O)(=O)N1CCN(S)CC1:

ion formed,atom,deprotonation enthalpy (kcal/mol)
CS(=O)(=O)N1CCN([S-])CC1,S,344.1
[CH2-]S(=O)(=O)N1CCN(S)CC1,C,361.9